Distorted molecules, computed positions (pm) and forces (nN, ±0.014). Atoms in the order of the SMILES, hydrogens last

C#CCC(Cc1ccccc1)(OC)OC

Energy above the relaxed shape: 1347 zJ

31
positions, forces
C 324.7 26.4 137.3 15.226 6.334 0.913
C 223.4 -19.4 126.3 -22.366 -9.169 0.877
C 66.0 -63.9 139.5 8.152 1.915 -4.049
C -6.4 65.5 104.6 -6.298 -27.568 -20.422
C 1.5 101.2 -54.3 -1.204 4.656 7.501
C 3.8 -13.0 -142.9 3.151 4.711 -1.453
C 127.5 -39.0 -208.0 -3.369 6.731 9.433
C 142.0 -130.6 -288.1 -4.159 -16.150 -14.506
C 17.1 -216.5 -347.2 1.085 7.665 7.656
C -100.1 -170.9 -281.8 4.841 0.956 -3.304
C -108.0 -55.7 -197.7 2.334 -6.631 -1.868
O -7.3 154.6 171.7 1.225 23.895 20.346
C -11.2 133.7 318.4 -2.304 0.082 2.579
O -150.8 -11.0 115.9 -0.097 0.535 -0.019
C -265.8 72.6 96.3 14.091 8.686 4.105
H 423.3 52.1 132.5 2.725 1.158 0.140
H 39.9 -105.5 231.1 -0.078 -0.251 3.052
H 60.2 -148.7 71.0 -1.061 1.039 -0.685
H 91.7 162.5 -33.4 -0.027 -0.346 -2.751
H -87.5 176.1 -65.1 2.642 -2.234 -0.234
H 208.1 10.2 -170.1 3.550 2.418 1.346
H 223.7 -168.6 -342.5 2.638 0.743 0.066
H 22.3 -284.3 -428.7 0.257 -0.862 -0.385
H -188.8 -197.5 -322.2 -4.610 -2.303 -1.541
H -196.8 -40.4 -154.2 -5.180 1.730 1.998
H -35.2 236.1 363.3 0.996 -2.376 -1.291
H 85.9 91.6 359.2 -1.755 1.065 -1.380
H -100.7 61.8 350.9 3.189 2.350 -1.938
H -335.3 20.3 127.9 -11.416 -7.434 3.650
H -256.6 169.6 178.9 -0.668 -3.356 -3.936
H -259.5 102.4 -1.0 -1.512 2.014 -3.900

BCS(C)(=O)=O

Energy above the relaxed shape: 77 zJ

13
positions, forces
B 223.8 18.2 -4.6 0.085 -0.052 -0.087
C 80.0 -3.0 54.4 0.123 -0.314 -0.102
S -45.1 7.6 -69.8 0.999 -6.440 -5.148
C -196.6 -17.8 17.6 -0.105 -0.302 -0.233
O -25.5 -113.9 -168.5 -1.126 6.914 5.831
O -45.6 141.9 -120.1 0.030 0.052 -0.228
H 241.7 39.3 -119.7 -0.019 0.019 0.021
H 315.2 12.3 71.1 -0.024 0.006 0.017
H 60.0 72.5 130.8 -0.113 0.054 -0.034
H 73.6 -101.1 102.3 0.000 0.020 -0.038
H -195.8 -116.5 62.9 0.007 -0.013 -0.014
H -208.6 60.4 92.0 0.100 0.069 -0.007
H -275.3 -11.2 -57.1 0.037 -0.018 0.027